**Calculated molecules in contact (isolated molecules, best geometry found, against the relaxed molecules far apart, ±0.4 kJ/mol)**

pair: energy gained on contact (kJ/mol) | closest contact
CC[C@@H](Cl)CCl with CC=O: 17.0 | H···O 2.54 Å
CC(C)CO[SiH3] with COC=O: 14.4 | O···H 2.50 Å
N#CC(=O)C=O with C#N: 22.5 | C···N 2.89 Å
C=CCN=C=O with CC: 11.1 | H···H 2.59 Å
NCCCCl with OC=O: 49.0 | N···H 1.74 Å
C[P@@H][C@@H]1CO1 with CBr: 18.0 | O···H 2.31 Å

21
CC[C@@H](Cl)CCl and CC=O, energy gained on contact 17.0 kJ/mol
C 1.9172 2.5271 0.8374
C 0.9397 2.1129 -0.2518
C 0.9593 0.6321 -0.5911
Cl 2.5244 0.1914 -1.3648
C 0.8191 -0.3100 0.5868
Cl -0.7133 0.0027 1.4631
H 1.6530 2.0846 1.7974
H 1.9056 3.6081 0.9620
H 2.9337 2.2276 0.5869
H 1.1422 2.6628 -1.1706
H -0.0793 2.3598 0.0504
H 0.2003 0.3938 -1.3312
H 1.6237 -0.1773 1.3025
H 0.7831 -1.3383 0.2446
C -2.5895 -2.8974 -0.0561
C -2.0750 -1.8211 -0.9564
O -0.9947 -1.8437 -1.4986
H -3.5204 -3.2938 -0.4633
H -2.8191 -2.4647 0.9178
H -1.8576 -3.6924 0.0482
H -2.7523 -0.9639 -1.1133

10
N#CC(=O)C=O and C#N, energy gained on contact 22.5 kJ/mol
N 1.7161 -1.0905 1.6224
C 0.9326 -0.2712 1.3928
C -0.0918 0.7440 1.0965
O -1.0588 0.9008 1.7934
C 0.1745 1.6198 -0.1176
O 1.2568 1.6683 -0.6346
H -0.6930 2.2175 -0.4290
C -0.7426 -1.9555 -1.5866
N -0.8923 -0.9081 -1.1315
H -0.6014 -2.9253 -2.0058